Geometry (computed, isolated molecules, Å, at the energy minimum):

**CS(=O)(=O)c1cccnc1-c1ccco1, C10H9NO3S**

Rotational constants (GHz): 0.759, 0.574, 0.360

24
CS(=O)(=O)c1cccnc1-c1ccco1 C10H9NO3S
H 1.539 -2.907 0.301
O -1.405 1.147 -0.513
S -0.985 -1.801 0.419
C 3.083 0.090 0.327
C 0.804 0.398 0.200
H -3.134 2.209 -0.895
C -2.165 2.268 -0.437
C -1.686 -1.846 -1.201
C 1.700 -1.839 0.263
O -0.695 -3.160 0.774
H -2.636 -2.364 -1.086
C -0.234 1.420 0.123
H -1.872 4.239 0.429
C -1.502 3.251 0.223
H 4.053 0.564 0.396
H 0.571 3.175 1.109
O -1.806 -1.002 1.274
N 2.042 0.915 0.270
H -1.021 -2.415 -1.844
C 0.594 -0.994 0.228
C 2.972 -1.294 0.296
H -1.833 -0.835 -1.562
H 3.851 -1.921 0.325
C -0.236 2.703 0.580

**CS(=O)(=O)c1cccnc1CCl, C7H8ClNO2S**

Rotational constants (GHz): 0.859, 0.747, 0.464

20
CS(=O)(=O)c1cccnc1CCl C7H8ClNO2S
S 1.288 -1.250 0.442
H 0.296 -1.006 -2.239
C -0.162 2.415 1.117
H -1.378 3.597 -0.207
H -0.459 -2.093 1.764
C -0.520 -0.308 -2.113
O 1.875 -1.636 -0.808
C 0.040 -2.423 0.857
C -0.865 2.657 -0.055
H -0.668 0.298 -2.999
H 0.569 -3.358 1.029
H -0.115 3.163 1.894
H -0.660 -2.518 0.031
N -0.953 1.781 -1.056
Cl -2.020 -1.276 -1.909
O 2.118 -1.070 1.595
C 0.485 1.198 1.251
H 1.070 0.954 2.125
C 0.396 0.274 0.215
C -0.339 0.600 -0.934

**CS(=O)(=O)c1cccnc1Cc1ccccc1, C13H13NO2S**

Rotational constants (GHz): 0.652, 0.384, 0.291

30
CS(=O)(=O)c1cccnc1Cc1ccccc1 C13H13NO2S
C -0.634 -1.462 0.502
C 1.910 2.878 1.197
C 0.094 0.760 1.421
H 1.824 -0.508 1.362
C -0.937 -1.348 -0.867
H -0.782 -0.869 2.498
H 3.428 1.358 1.161
H -0.951 -2.334 -2.764
C 0.184 -3.590 0.151
H 2.611 3.696 1.107
C -0.683 -2.417 -1.721
O -2.468 0.782 -0.673
H -1.419 2.275 1.438
H -1.897 -0.004 1.429
C -0.885 -0.386 1.527
S -1.654 0.090 -1.628
H 0.374 0.556 -2.714
C -0.108 -3.567 -1.204
H 0.104 -4.419 -1.831
O -2.226 -0.342 -2.870
N -0.073 -2.579 0.983
H -0.671 1.988 -2.495
C 1.466 0.513 1.339
H 0.274 1.364 -1.110
C -0.356 2.079 1.398
C 2.368 1.564 1.225
H 0.183 4.150 1.268
C 0.546 3.133 1.289
C -0.260 1.100 -2.019
H 0.640 -4.463 0.601

**CS(=O)(=O)c1cccnc1N, C6H8N2O2S**

Rotational constants (GHz): 1.806, 0.836, 0.656

19
CS(=O)(=O)c1cccnc1N C6H8N2O2S
C 0.892 0.578 -0.594
H -2.334 0.644 -2.655
H -2.444 0.124 -0.183
C 0.210 -1.772 1.794
H -0.475 -2.416 1.251
C -0.333 0.295 0.047
O 0.528 0.707 2.464
H 0.256 -2.052 2.844
H -0.093 1.050 -3.652
O -1.785 -0.142 2.145
N 0.947 0.833 -1.905
C -1.446 0.608 -2.043
H 1.203 -1.781 1.350
C -0.193 0.839 -2.595
H 2.846 0.939 -0.458
N 2.086 0.552 0.074
C -1.509 0.323 -0.687
H 2.053 0.793 1.053
S -0.409 -0.120 1.751

**CS(=O)(=O)c1cccnc1O, C6H7NO3S**

Rotational constants (GHz): 1.816, 0.837, 0.658

18
CS(=O)(=O)c1cccnc1O C6H7NO3S
C 2.050 -1.366 0.436
C -1.275 -0.510 -0.430
O -1.330 -1.682 -1.067
C -1.332 1.916 0.846
H 0.778 2.060 0.399
H 2.987 -1.796 0.088
H -3.394 1.379 1.122
C -0.086 0.237 -0.302
H -1.418 2.871 1.342
H -0.506 -1.801 -1.571
H 1.323 -2.148 0.641
O 2.348 0.735 -1.059
C -2.437 1.083 0.713
C -0.127 1.473 0.330
S 1.452 -0.365 -0.888
N -2.422 -0.094 0.089
O 1.175 -1.251 -1.994
H 2.214 -0.739 1.307

**CS(=O)(=O)c1ncccc1-c1ccc(C#N)cc1, C13H10N2O2S**

Rotational constants (GHz): 0.729, 0.258, 0.208

28
CS(=O)(=O)c1ncccc1-c1ccc(C#N)cc1 C13H10N2O2S
N -3.766 -3.867 -2.981
O 0.853 -1.661 1.400
C 3.042 -0.561 2.270
C 1.174 0.848 0.740
C 1.396 3.069 1.211
H -1.453 2.522 -0.512
C -0.811 -0.066 -0.587
H 2.516 -0.226 3.158
H -0.164 4.382 0.541
O 2.631 -1.099 -0.236
H -3.951 -1.365 -0.577
C -3.126 -3.052 -2.465
C -2.917 -1.221 -0.852
S 1.893 -0.782 0.953
C -0.037 1.022 0.057
C 0.195 3.365 0.582
C -0.241 -0.883 -1.564
C -0.521 2.329 0.002
H -2.593 0.384 0.524
C -2.338 -2.037 -1.826
H 1.994 3.844 1.669
C -1.000 -1.865 -2.182
H -0.561 -2.500 -2.938
H 0.798 -0.760 -1.833
N 1.877 1.827 1.296
C -2.153 -0.239 -0.243
H 3.456 -1.556 2.418
H 3.808 0.146 1.973